Computed conformers (gas phase, atoms numbered as in the SMILES, hydrogens last, ±0.004 eV)

**C#C[C@@H](O)n1nnc(C(N)=O)n1**

conformer	shape	relative energy (eV)
1	C2-C3-O4-H15 50°; C2-C3-N5-N6 119°; N7-C8-C9-N10 -2°; C8-C9-N10-H16 2°	0.000
2	C2-C3-O4-H15 48°; C2-C3-N5-N6 -63°; N7-C8-C9-N10 1°; C8-C9-N10-H16 180°	0.040
3	C2-C3-O4-H15 46°; C2-C3-N5-N6 123°; N7-C8-C9-N10 180°; C8-C9-N10-H16 4°	0.094
4	C2-C3-O4-H15 48°; C2-C3-N5-N6 -56°; N7-C8-C9-N10 -178°; C8-C9-N10-H16 -180°	0.112

**CC(=O)[C@@]1(/C=N/O)CC[C@]1(F)CSc1ccc(NN)cc1C(C)C**

conformer	shape	relative energy (eV)
1	C1-C2-C4-C5 58°; C2-C4-C5-N6 14°; C5-N6-O7-H29 -179°; C9-C10-C12-S13 -178°; C10-C12-S13-C14 141°	0.000
2	C1-C2-C4-C5 -157°; C2-C4-C5-N6 140°; C5-N6-O7-H29 178°; C9-C10-C12-S13 -174°; C10-C12-S13-C14 -86°	0.004
3	C1-C2-C4-C5 -132°; C2-C4-C5-N6 133°; C5-N6-O7-H29 -179°; C9-C10-C12-S13 -34°; C10-C12-S13-C14 -167°	0.024
4	C1-C2-C4-C5 -159°; C2-C4-C5-N6 143°; C5-N6-O7-H29 178°; C9-C10-C12-S13 -166°; C10-C12-S13-C14 -68°	0.036
5	C1-C2-C4-C5 62°; C2-C4-C5-N6 130°; C5-N6-O7-H29 179°; C9-C10-C12-S13 -179°; C10-C12-S13-C14 157°	0.046

**C=C(/C=C\Oc1ccccc1)C1CC1**

conformer	shape	relative energy (eV)
1	C1-C2-C3-C4 176°; C3-C4-O5-C6 145°; C4-O5-C6-C7 -25°; C1-C2-C12-C13 28°	0.000
2	C1-C2-C3-C4 176°; C3-C4-O5-C6 147°; C4-O5-C6-C7 -26°; C1-C2-C12-C13 26°	0.001
3	C1-C2-C3-C4 -178°; C3-C4-O5-C6 -151°; C4-O5-C6-C7 -155°; C1-C2-C12-C13 93°	0.015

**C=C[C@@H](OC/C=C\C(F)(F)F)C1CCC1**

conformer	shape	relative energy (eV)
1	C1-C2-C3-O4 124°; C2-C3-O4-C5 -78°; C3-O4-C5-C6 -81°; O4-C5-C6-C7 135°; C6-C7-C8-F9 173°	0.000
2	C1-C2-C3-O4 124°; C2-C3-O4-C5 -70°; C3-O4-C5-C6 -179°; O4-C5-C6-C7 149°; C6-C7-C8-F9 164°	0.016
3	C1-C2-C3-O4 123°; C2-C3-O4-C5 -70°; C3-O4-C5-C6 -177°; O4-C5-C6-C7 148°; C6-C7-C8-F9 167°	0.017
4	C1-C2-C3-O4 -12°; C2-C3-O4-C5 -82°; C3-O4-C5-C6 -78°; O4-C5-C6-C7 133°; C6-C7-C8-F9 55°	0.034
5	C1-C2-C3-O4 -14°; C2-C3-O4-C5 -81°; C3-O4-C5-C6 177°; O4-C5-C6-C7 150°; C6-C7-C8-F9 165°	0.043